Calculated positions (Å), a relaxed molecule. Atoms in the order of the SMILES, hydrogens last

**COCc1cccc(-c2ccc(F)cc2)c1**

Bonds of each atom but hydrogen, with their lengths:
C1: O2 1.411, H17 1.087, H18 1.093, H19 1.092
O2: C1 1.411, C3 1.412
C3: O2 1.412, C4 1.510, H20 1.090, H21 1.097
C4: C3 1.510, C5 1.391, C16 1.393
C5: C4 1.391, C6 1.391, H22 1.082
C6: C5 1.391, C7 1.387, H23 1.082
C7: C6 1.387, C8 1.399, H24 1.082
C8: C7 1.399, C9 1.479, C16 1.395
C9: C8 1.479, C10 1.397, C15 1.398
C10: C9 1.397, C11 1.389, H25 1.081
C11: C10 1.389, C12 1.383, H26 1.079
C12: C11 1.383, F13 1.342, C14 1.383
F13: C12 1.342
C14: C12 1.383, C15 1.389, H27 1.079
C15: C9 1.398, C14 1.389, H28 1.081
C16: C4 1.393, C8 1.395, H29 1.083

Angles: C1–O2–C3 112°, O2–C3–C4 113°, C3–C4–C5 121°, C3–C4–C16 120°, C5–C4–C16 119°, C4–C5–C6 120°, C5–C6–C7 120°, C6–C7–C8 121°, C7–C8–C9 121°, C7–C8–C16 119°, C9–C8–C16 121°, C8–C9–C10 121°, C8–C9–C15 121°, C10–C9–C15 118°, C9–C10–C11 121°, C10–C11–C12 119°, C11–C12–F13 119°, C11–C12–C14 122°, F13–C12–C14 119°, C12–C14–C15 119°, C9–C15–C14 121°, C4–C16–C8 121°

Positions:
C1 -2.743 -1.810 2.086
O2 -2.409 -0.527 2.569
C3 -2.790 0.493 1.670
C4 -1.985 0.495 0.393
C5 -2.604 0.648 -0.843
C6 -1.841 0.683 -2.006
C7 -0.462 0.552 -1.940
C8 0.178 0.389 -0.707
C9 1.648 0.246 -0.630
C10 2.234 -0.632 0.285
C11 3.614 -0.770 0.368
C12 4.405 -0.016 -0.479
F13 5.739 -0.141 -0.404
C14 3.866 0.865 -1.399
C15 2.484 0.989 -1.468
C16 -0.599 0.367 0.451
H17 -2.458 -2.523 2.855
H18 -3.818 -1.889 1.902
H19 -2.211 -2.044 1.161
H20 -2.640 1.428 2.209
H21 -3.856 0.407 1.427
H22 -3.681 0.737 -0.896
H23 -2.325 0.793 -2.967
H24 0.124 0.548 -2.850
H25 1.604 -1.230 0.929
H26 4.075 -1.451 1.067
H27 4.520 1.443 -2.034
H28 2.051 1.691 -2.167
H29 -0.124 0.259 1.418